## Isomers of C12H15ClF3NOSi, calculated (isolated molecules, 298.15 K, ±0.3 kcal/mol)

isomer	enthalpy above the lowest of these (kcal/mol)
COc1cncc2c1[C@H]([Si](C)(C)CC(F)(F)F)[C@@H]2Cl	0.0
COc1cncc2c1[C@H]([Si](C)(C)CC(F)(F)F)[C@H]2Cl	0.5